Reaction enthalpies from bond strengths (calculated, gas phase, 298.15 K, bond dissociation enthalpies in kJ/mol, machine-learned potential, ±2 kJ/mol)

Nc1ccc(C=O)nc1 + N → NN + O=Cc1ccccn1; broken N-C in Nc1ccc(C=O)nc1 445, N-H in N 449; formed N-N in NN 274, C-H in O=Cc1ccccn1 475; ΔH 894 - 749 = 145 kJ/mol